Proton affinities, calculated (isolated molecules, 298.15 K, from a machine-learned potential, ±0.5 kcal/mol)

**C=CC(Br)N=C=O**

| ion formed | atom | proton affinity (kcal/mol) |
| --- | --- | --- |
| C=CC(Br)[NH+]=C=O | N | 181.1 |
| C=CC(Br)N=C=[OH+] | O | 167.1 |

**NCc1cnc(O)cn1**

| ion formed | atom | proton affinity (kcal/mol) |
| --- | --- | --- |
| NCc1cnc(O)c[nH+]1 | N | 223.9 |
| [NH3+]Cc1cnc(O)cn1 | N | 222.6 |
| NCc1c[nH+]c(O)cn1 | N | 214.1 |
| NCc1cnc([OH2+])cn1 | O | 173.2 |